**Isomers of C18H21NOS (calculated, gas phase, 298.15 K, ±4 kJ/mol)**

isomer: enthalpy above the lowest of these (kJ/mol)
- C[C@H](c1cncc2ccc3c(c12)CCS3)[C@@H]1CCCCO1: 0.0
- C(=C/[C@H]1CC[C@@H](OCc2ccccc2)S1)/Cc1cc[nH]c1: 112.9